**Tautomers, calculated (gas phase, 298.15 K, ±1.7 kJ/mol)**

tautomer A,tautomer B,ΔH (A to B) (kJ/mol),ΔG (A to B) (kJ/mol),B at equilibrium (%)
CC(=O)CC=CC(F)F,C=C(O)CC=CC(F)F,50.0,53.2,<1
CC(=O)CC=CC(F)F,C=C(O)C=CCC(F)F,28.3,32.4,<1
CC(=O)CC=CC(F)F,CC(O)=CC=CC(F)F,22.5,24.8,<1
CC(=O)CC=CC(F)F,CC(=O)C=CCC(F)F,-12.6,-10.7,99